**Electron affinities of radicals, computed (gas phase, 298.15 K, ±2 kJ/mol)**

radical                   anion                      electron affinity (kJ/mol)
COC(=O)[CH]C(C=O)c1ccco1  COC(=O)[CH-]C(C=O)c1ccco1  216.4
COC(=O)C[C](C=O)c1ccco1   COC(=O)C[C-](C=O)c1ccco1   201.4